# Bond lengths and angles (computed, isolated molecules, atoms numbered as in the SMILES, hydrogens last)

## Cc1ccc(Cc2cccc([Si](C)(C)C)c2)cc1

| bond | length (Å) |
| --- | --- |
| C1-C2 | 1.503 |
| C2:C3 | 1.397 |
| C3:C4 | 1.387 |
| C4:C5 | 1.396 |
| C5-C6 | 1.507 |
| C6-C7 | 1.512 |
| C7:C8 | 1.393 |
| C8:C9 | 1.391 |
| C9:C10 | 1.390 |
| C10:C11 | 1.400 |
| C11-Si12 | 1.874 |
| Si12-C13 | 1.869 |
| Si12-C14 | 1.868 |
| Si12-C15 | 1.868 |
| C11:C16 | 1.399 |
| C5:C17 | 1.391 |
| C17:C18 | 1.393 |
| C18:C2 | 1.392 |
| C16:C7 | 1.395 |
| C1-H19 | 1.091 |
| C1-H20 | 1.089 |
| C1-H21 | 1.088 |
| C3-H22 | 1.083 |
| C4-H23 | 1.083 |
| C6-H24 | 1.092 |
| C6-H25 | 1.092 |
| C8-H26 | 1.083 |
| C9-H27 | 1.082 |
| C10-H28 | 1.083 |
| C13-H29 | 1.091 |
| C13-H30 | 1.091 |
| C13-H31 | 1.091 |
| C14-H32 | 1.091 |
| C14-H33 | 1.091 |
| C14-H34 | 1.091 |
| C15-H35 | 1.091 |
| C15-H36 | 1.091 |
| C15-H37 | 1.091 |
| C16-H38 | 1.086 |
| C17-H39 | 1.083 |
| C18-H40 | 1.083 |

| angle | value (degrees) |
| --- | --- |
| C1-C2-C3 | 120.9 |
| C1-C2-C18 | 121.1 |
| C3-C2-C18 | 118.0 |
| C2-C3-C4 | 121.1 |
| C3-C4-C5 | 120.8 |
| C4-C5-C6 | 120.4 |
| C4-C5-C17 | 118.2 |
| C6-C5-C17 | 121.4 |
| C5-C6-C7 | 113.3 |
| C6-C7-C8 | 120.9 |
| C6-C7-C16 | 120.6 |
| C8-C7-C16 | 118.5 |
| C7-C8-C9 | 120.5 |
| C8-C9-C10 | 120.1 |

## Cc1cccc(-c2ccc(Cl)cc2)c1

| bond | length (Å) |
| --- | --- |
| C1-C2 | 1.503 |
| C2:C3 | 1.394 |
| C3:C4 | 1.389 |
| C4:C5 | 1.389 |
| C5:C6 | 1.396 |
| C6-C7 | 1.478 |
| C7:C8 | 1.397 |
| C8:C9 | 1.389 |
| C9:C10 | 1.388 |
| C10-Cl11 | 1.731 |
| C10:C12 | 1.388 |
| C12:C13 | 1.389 |
| C6:C14 | 1.397 |
| C14:C2 | 1.392 |
| C13:C7 | 1.397 |
| C1-H15 | 1.090 |
| C1-H16 | 1.088 |
| C1-H17 | 1.088 |
| C3-H18 | 1.082 |
| C4-H19 | 1.081 |
| C5-H20 | 1.081 |
| C8-H21 | 1.081 |
| C9-H22 | 1.080 |
| C12-H23 | 1.080 |
| C13-H24 | 1.081 |
| C14-H25 | 1.083 |

| angle | value (degrees) |
| --- | --- |
| C1-C2-C3 | 120.8 |
| C1-C2-C14 | 120.7 |
| C3-C2-C14 | 118.5 |
| C2-C3-C4 | 120.5 |
| C3-C4-C5 | 120.3 |
| C4-C5-C6 | 120.2 |
| C5-C6-C7 | 120.8 |
| C5-C6-C14 | 118.7 |
| C7-C6-C14 | 120.5 |
| C6-C7-C8 | 120.9 |
| C6-C7-C13 | 120.8 |
| C8-C7-C13 | 118.3 |
| C7-C8-C9 | 121.2 |
| C8-C9-C10 | 119.2 |

## Cc1cccc(-c2ccc(F)cc2)c1

| bond | length (Å) |
| --- | --- |
| C1-C2 | 1.503 |
| C2:C3 | 1.394 |
| C3:C4 | 1.389 |
| C4:C5 | 1.389 |
| C5:C6 | 1.396 |
| C6-C7 | 1.479 |
| C7:C8 | 1.397 |
| C8:C9 | 1.389 |
| C9:C10 | 1.382 |
| C10-F11 | 1.344 |
| C10:C12 | 1.382 |
| C12:C13 | 1.389 |
| C6:C14 | 1.397 |
| C14:C2 | 1.392 |
| C13:C7 | 1.397 |
| C1-H15 | 1.088 |
| C1-H16 | 1.091 |
| C1-H17 | 1.089 |
| C3-H18 | 1.082 |
| C4-H19 | 1.081 |
| C5-H20 | 1.081 |
| C8-H21 | 1.081 |
| C9-H22 | 1.080 |
| C12-H23 | 1.080 |
| C13-H24 | 1.081 |
| C14-H25 | 1.083 |

| angle | value (degrees) |
| --- | --- |
| C1-C2-C3 | 120.8 |
| C1-C2-C14 | 120.6 |
| C3-C2-C14 | 118.6 |
| C2-C3-C4 | 120.5 |
| C3-C4-C5 | 120.4 |
| C4-C5-C6 | 120.2 |
| C5-C6-C7 | 120.8 |
| C5-C6-C14 | 118.7 |
| C7-C6-C14 | 120.5 |
| C6-C7-C8 | 120.9 |
| C6-C7-C13 | 120.7 |
| C8-C7-C13 | 118.4 |
| C7-C8-C9 | 121.2 |
| C8-C9-C10 | 118.5 |

## Cc1cccc(C(=O)N=[N+]=[N-])c1

| bond | length (Å) |
| --- | --- |
| C1-C2 | 1.502 |
| C2:C3 | 1.396 |
| C3:C4 | 1.390 |
| C4:C5 | 1.389 |
| C5:C6 | 1.394 |
| C6-C7 | 1.481 |
| C7=O8 | 1.208 |
| C7-N9 | 1.427 |
| N9=N10 | 1.249 |
| N10=N11 | 1.123 |
| C6:C12 | 1.395 |
| C12:C2 | 1.390 |
| C1-H13 | 1.088 |
| C1-H14 | 1.090 |
| C1-H15 | 1.088 |
| C3-H16 | 1.082 |
| C4-H17 | 1.081 |
| C5-H18 | 1.079 |
| C12-H19 | 1.082 |

| angle | value (degrees) |
| --- | --- |
| C1-C2-C3 | 120.9 |
| C1-C2-C12 | 120.8 |
| C3-C2-C12 | 118.3 |
| C2-C3-C4 | 121.2 |
| C3-C4-C5 | 120.2 |
| C4-C5-C6 | 119.2 |
| C5-C6-C7 | 122.1 |
| C5-C6-C12 | 120.4 |
| C7-C6-C12 | 117.6 |
| C6-C7-O8 | 124.6 |
| C6-C7-N9 | 112.6 |
| O8-C7-N9 | 122.9 |
| C7-N9-N10 | 111.5 |
| N9-N10-N11 | 175.3 |

## Cc1cccc(C(C)(C)C)c1

| bond | length (Å) |
| --- | --- |
| C1-C2 | 1.503 |
| C2:C3 | 1.395 |
| C3:C4 | 1.386 |
| C4:C5 | 1.393 |
| C5:C6 | 1.394 |
| C6-C7 | 1.525 |
| C7-C8 | 1.526 |
| C7-C9 | 1.533 |
| C7-C10 | 1.533 |
| C6:C11 | 1.399 |
| C11:C2 | 1.391 |
| C1-H12 | 1.089 |
| C1-H13 | 1.089 |
| C1-H14 | 1.091 |
| C3-H15 | 1.082 |
| C4-H16 | 1.081 |
| C5-H17 | 1.079 |
| C8-H18 | 1.090 |
| C8-H19 | 1.090 |
| C8-H20 | 1.090 |
| C9-H21 | 1.090 |
| C9-H22 | 1.091 |
| C9-H23 | 1.089 |
| C10-H24 | 1.089 |
| C10-H25 | 1.090 |
| C10-H26 | 1.091 |
| C11-H27 | 1.083 |

| angle | value (degrees) |
| --- | --- |
| C1-C2-C3 | 120.8 |
| C1-C2-C11 | 120.6 |
| C3-C2-C11 | 118.6 |
| C2-C3-C4 | 120.1 |
| C3-C4-C5 | 120.6 |
| C4-C5-C6 | 120.6 |
| C5-C6-C7 | 122.8 |
| C5-C6-C11 | 117.7 |
| C7-C6-C11 | 119.4 |
| C6-C7-C8 | 112.2 |
| C6-C7-C9 | 109.4 |
| C6-C7-C10 | 109.4 |
| C8-C7-C9 | 108.2 |
| C8-C7-C10 | 108.2 |

## Cc1cccc(CC(N)=O)c1

| bond | length (Å) |
| --- | --- |
| C1-C2 | 1.503 |
| C2:C3 | 1.395 |
| C3:C4 | 1.390 |
| C4:C5 | 1.391 |
| C5:C6 | 1.394 |
| C6-C7 | 1.502 |
| C7-C8 | 1.526 |
| C8-N9 | 1.356 |
| C8=O10 | 1.216 |
| C6:C11 | 1.395 |
| C11:C2 | 1.394 |
| C1-H12 | 1.091 |
| C1-H13 | 1.088 |
| C1-H14 | 1.088 |
| C3-H15 | 1.082 |
| C4-H16 | 1.081 |
| C5-H17 | 1.082 |
| C7-H18 | 1.091 |
| C7-H19 | 1.089 |
| N9-H20 | 1.002 |
| N9-H21 | 1.003 |
| C11-H22 | 1.084 |

| angle | value (degrees) |
| --- | --- |
| C1-C2-C3 | 120.8 |
| C1-C2-C11 | 120.7 |
| C3-C2-C11 | 118.5 |
| C2-C3-C4 | 120.6 |
| C3-C4-C5 | 120.2 |
| C4-C5-C6 | 120.3 |
| C5-C6-C7 | 120.8 |
| C5-C6-C11 | 118.8 |
| C7-C6-C11 | 120.3 |
| C6-C7-C8 | 116.3 |
| C7-C8-N9 | 116.3 |
| C7-C8-O10 | 120.9 |
| N9-C8-O10 | 122.7 |
| C6-C11-C2 | 121.7 |